Conformers, calculated (isolated molecules, atoms numbered as in the SMILES, hydrogens last, from a machine-learned potential, ±0.1 kcal/mol)

NC[C@@H](O)/C=C\c1ccc(Cl)cc1

conformer  shape                                                                                                                      relative energy (kcal/mol)
1          H14-N1-C2-C3 -161°; N1-C2-C3-O4 53°; C2-C3-O4-H19 -37°; C2-C3-C5-C6 144°; C5-C6-C7-C8 36°; hydrogen bond O4-H···N1 2.14 Å  0.00
2          H14-N1-C2-C3 -171°; N1-C2-C3-O4 178°; C2-C3-O4-H19 180°; C2-C3-C5-C6 116°; C5-C6-C7-C8 142°                                1.42
3          H14-N1-C2-C3 162°; N1-C2-C3-O4 -55°; C2-C3-O4-H19 39°; C2-C3-C5-C6 60°; C5-C6-C7-C8 32°; hydrogen bond O4-H···N1 2.16 Å    2.23
4          H14-N1-C2-C3 -79°; N1-C2-C3-O4 -56°; C2-C3-O4-H19 39°; C2-C3-C5-C6 61°; C5-C6-C7-C8 -142°; hydrogen bond O4-H···N1 2.17 Å  2.26

CN(C)CC(=S)c1cccs1

conformer  shape                                                  relative energy (kcal/mol)
1          C1-N2-C4-C5 -64°; N2-C4-C5-S6 125°; C4-C5-C7-C8 1°     0.00
2          C1-N2-C4-C5 167°; N2-C4-C5-S6 132°; C4-C5-C7-C8 -167°  0.35
3          C1-N2-C4-C5 -65°; N2-C4-C5-S6 -85°; C4-C5-C7-C8 -166°  2.93
4          C1-N2-C4-C5 -65°; N2-C4-C5-S6 -69°; C4-C5-C7-C8 -178°  3.84

C1N[C@@H]2CC[C@H]2N1

conformer  shape                    relative energy (kcal/mol)
1          differs in other angles  0.00
2          differs in other angles  0.51

CC(=O)Nc1cccc(/C=C/CC2CC2)c1

conformer  shape                                                                                                 relative energy (kcal/mol)
1          C1-C2-N4-C5 -176°; C2-N4-C5-C6 176°; C8-C9-C10-C11 177°; C10-C11-C12-C13 120°; C11-C12-C13-C14 83°    0.00
2          C1-C2-N4-C5 -179°; C2-N4-C5-C6 -178°; C8-C9-C10-C11 171°; C10-C11-C12-C13 -3°; C11-C12-C13-C14 84°    0.26
3          C1-C2-N4-C5 177°; C2-N4-C5-C6 4°; C8-C9-C10-C11 -7°; C10-C11-C12-C13 121°; C11-C12-C13-C14 153°       0.34
4          C1-C2-N4-C5 -178°; C2-N4-C5-C6 -2°; C8-C9-C10-C11 -10°; C10-C11-C12-C13 -120°; C11-C12-C13-C14 -153°  0.34
5          C1-C2-N4-C5 -179°; C2-N4-C5-C6 3°; C8-C9-C10-C11 -163°; C10-C11-C12-C13 -4°; C11-C12-C13-C14 152°     0.63

CC(=O)Nc1cccc(/C=C\CC2CC2)c1

conformer  shape                                                                                                 relative energy (kcal/mol)
1          C1-C2-N4-C5 180°; C2-N4-C5-C6 -164°; C8-C9-C10-C11 148°; C10-C11-C12-C13 -142°; C11-C12-C13-C14 153°  0.00
2          C1-C2-N4-C5 177°; C2-N4-C5-C6 3°; C8-C9-C10-C11 40°; C10-C11-C12-C13 136°; C11-C12-C13-C14 152°       0.39
3          C1-C2-N4-C5 180°; C2-N4-C5-C6 177°; C8-C9-C10-C11 38°; C10-C11-C12-C13 137°; C11-C12-C13-C14 152°     0.42
4          C1-C2-N4-C5 179°; C2-N4-C5-C6 179°; C8-C9-C10-C11 37°; C10-C11-C12-C13 141°; C11-C12-C13-C14 82°      0.43
5          C1-C2-N4-C5 177°; C2-N4-C5-C6 4°; C8-C9-C10-C11 -41°; C10-C11-C12-C13 110°; C11-C12-C13-C14 154°      0.51

CC(=O)c1c(S(N)(=O)=O)ccc(NO)c1S(N)(=O)=O

conformer  shape                                                                                                                                                                                                relative energy (kcal/mol)
1          C1-C2-C4-C5 -91°; C4-C5-S6-N7 -75°; C5-S6-N7-H23 87°; C11-C12-N13-O14 24°; C12-N13-O14-H28 -122°; hydrogen bond N13-H···O18 1.90 Å                                                                   0.00
2          C1-C2-C4-C5 -73°; C4-C5-S6-N7 -145°; C5-S6-N7-H23 100°; C11-C12-N13-O14 20°; C12-N13-O14-H28 72°; hydrogen bond N13-H···O18 1.84 Å; hydrogen bond N17-H···O3 2.04 Å                                  2.46
3          C1-C2-C4-C5 97°; C4-C5-S6-N7 74°; C5-S6-N7-H23 150°; C11-C12-N13-O14 133°; C12-N13-O14-H28 108°; hydrogen bond N7-H···O3 2.21 Å; hydrogen bond O14-H···O18 2.00 Å; hydrogen bond N17-H···O14 2.18 Å  2.59
4          C1-C2-C4-C5 71°; C4-C5-S6-N7 148°; C5-S6-N7-H23 130°; C11-C12-N13-O14 135°; C12-N13-O14-H28 106°; hydrogen bond O14-H···O19 1.92 Å; hydrogen bond N17-H···O3 2.14 Å                                  3.63
5          C1-C2-C4-C5 72°; C4-C5-S6-N7 146°; C5-S6-N7-H23 -100°; C11-C12-N13-O14 -21°; C12-N13-O14-H28 -73°; hydrogen bond N13-H···O19 1.86 Å; hydrogen bond N17-H···O3 2.09 Å                                 3.79